Calculated conformers (gas phase, atoms numbered as in the SMILES, hydrogens last, machine-learned potential, ±0.1 kcal/mol)

COC(=O)/C=C/C=N\[Si](C)(C)C:

conformer  shape                                                                  energy above the lowest (kcal/mol)
1          C1-O2-C3-O4 0°; O2-C3-C5-C6 180°; C5-C6-C7-N8 180°; C7-N8-Si9-C10 62°  0.00
2          C1-O2-C3-O4 0°; O2-C3-C5-C6 2°; C5-C6-C7-N8 -179°; C7-N8-Si9-C10 3°    0.23
3          C1-O2-C3-O4 0°; O2-C3-C5-C6 0°; C5-C6-C7-N8 -180°; C7-N8-Si9-C10 180°  0.60

COC(=O)/C=C\C=N/[Si](C)(C)C:

conformer  shape                                                                   energy above the lowest (kcal/mol)
1          C1-O2-C3-O4 0°; O2-C3-C5-C6 -179°; C5-C6-C7-N8 180°; C7-N8-Si9-C10 61°  0.00
2          C1-O2-C3-O4 0°; O2-C3-C5-C6 179°; C5-C6-C7-N8 179°; C7-N8-Si9-C10 71°   0.06

COC(=O)/C=C/C=N\c1ccc(C(F)(F)F)cc1:

conformer  shape                                                                                           energy above the lowest (kcal/mol)
1          C1-O2-C3-O4 0°; O2-C3-C5-C6 -178°; C5-C6-C7-N8 -179°; C7-N8-C9-C10 -83°; C11-C12-C13-F14 -126°  0.00
2          C1-O2-C3-O4 0°; O2-C3-C5-C6 180°; C5-C6-C7-N8 180°; C7-N8-C9-C10 93°; C11-C12-C13-F14 -28°      0.00
3          C1-O2-C3-O4 0°; O2-C3-C5-C6 -180°; C5-C6-C7-N8 180°; C7-N8-C9-C10 -92°; C11-C12-C13-F14 -150°   0.03
4          C1-O2-C3-O4 0°; O2-C3-C5-C6 0°; C5-C6-C7-N8 180°; C7-N8-C9-C10 93°; C11-C12-C13-F14 151°        0.30
5          C1-O2-C3-O4 0°; O2-C3-C5-C6 0°; C5-C6-C7-N8 -180°; C7-N8-C9-C10 92°; C11-C12-C13-F14 89°        0.30

COC(=O)/C=C\C=N/c1ccc(C(F)(F)F)cc1:

conformer  shape                                                                                       energy above the lowest (kcal/mol)
1          C1-O2-C3-O4 0°; O2-C3-C5-C6 177°; C5-C6-C7-N8 170°; C7-N8-C9-C10 121°; C11-C12-C13-F14 21°  0.00
2          C1-O2-C3-O4 0°; O2-C3-C5-C6 -179°; C5-C6-C7-N8 180°; C7-N8-C9-C10 92°; C11-C12-C13-F14 89°  0.10
3          C1-O2-C3-O4 0°; O2-C3-C5-C6 11°; C5-C6-C7-N8 -171°; C7-N8-C9-C10 64°; C11-C12-C13-F14 -27°  1.45
4          C1-O2-C3-O4 0°; O2-C3-C5-C6 15°; C5-C6-C7-N8 -175°; C7-N8-C9-C10 85°; C11-C12-C13-F14 163°  1.66

COC(=O)/C=C/C=N\c1ccccc1:

conformer  shape                                                                 energy above the lowest (kcal/mol)
1          C1-O2-C3-O4 0°; O2-C3-C5-C6 180°; C5-C6-C7-N8 180°; C7-N8-C9-C10 91°  0.00
2          C1-O2-C3-O4 0°; O2-C3-C5-C6 0°; C5-C6-C7-N8 180°; C7-N8-C9-C10 93°    0.30
3          C1-O2-C3-O4 0°; O2-C3-C5-C6 -179°; C5-C6-C7-N8 29°; C7-N8-C9-C10 70°  3.10
4          C1-O2-C3-O4 0°; O2-C3-C5-C6 6°; C5-C6-C7-N8 34°; C7-N8-C9-C10 -117°   4.07

COC(=O)/C=C\C=N/c1ccccc1:

conformer  shape                                                                   energy above the lowest (kcal/mol)
1          C1-O2-C3-O4 0°; O2-C3-C5-C6 179°; C5-C6-C7-N8 171°; C7-N8-C9-C10 124°   0.00
2          C1-O2-C3-O4 0°; O2-C3-C5-C6 -180°; C5-C6-C7-N8 180°; C7-N8-C9-C10 92°   0.27
3          C1-O2-C3-O4 0°; O2-C3-C5-C6 5°; C5-C6-C7-N8 -169°; C7-N8-C9-C10 -125°   1.34
4          C1-O2-C3-O4 -1°; O2-C3-C5-C6 -13°; C5-C6-C7-N8 173°; C7-N8-C9-C10 121°  1.35